Conformers (computed, isolated molecules, atoms numbered as in the SMILES, hydrogens last, machine-learned potential, ±0.004 eV):

C#C[C@]1(NN)CC[C@H](C(=O)O)[C@H](Cl)O1

conformer: shape | energy above the lowest (eV)
1: C2-C3-N4-N5 49°; C3-N4-N5-H17 78°; C7-C8-C9-O10 5°; C8-C9-O11-H24 180° | 0.000
2: C2-C3-N4-N5 -53°; C3-N4-N5-H17 -84°; C7-C8-C9-O10 4°; C8-C9-O11-H24 -180° | 0.030
3: C2-C3-N4-N5 -52°; C3-N4-N5-H17 -85°; C7-C8-C9-O10 -157°; C8-C9-O11-H24 177° | 0.069
4: C2-C3-N4-N5 -56°; C3-N4-N5-H17 -85°; C7-C8-C9-O10 -51°; C8-C9-O11-H24 179°; C2 on C3 equatorial; N4 on C3 axial; C9 on C8 axial; Cl13 on C12 equatorial | 0.105
5: C2-C3-N4-N5 67°; C3-N4-N5-H17 -88°; C7-C8-C9-O10 16°; C8-C9-O11-H24 8°; C2 on C3 equatorial; N4 on C3 axial; C9 on C8 axial; Cl13 on C12 equatorial | 0.179

C#C[C@]1(NN)CC[C@H](C(=O)O)[C@@H](Cl)O1

1: C2-C3-N4-N5 175°; C3-N4-N5-H17 -82°; C7-C8-C9-O10 -79°; C8-C9-O11-H24 -178°; C2 on C3 axial; N4 on C3 equatorial; C9 on C8 equatorial; Cl13 on C12 equatorial | 0.000
2: C2-C3-N4-N5 169°; C3-N4-N5-H17 88°; C7-C8-C9-O10 -73°; C8-C9-O11-H24 -178°; C2 on C3 axial; N4 on C3 equatorial; C9 on C8 equatorial; Cl13 on C12 equatorial | 0.003
3: C2-C3-N4-N5 169°; C3-N4-N5-H17 88°; C7-C8-C9-O10 100°; C8-C9-O11-H24 179°; C2 on C3 axial; N4 on C3 equatorial; C9 on C8 equatorial; Cl13 on C12 equatorial | 0.026
4: C2-C3-N4-N5 50°; C3-N4-N5-H17 79°; C7-C8-C9-O10 -75°; C8-C9-O11-H24 -178°; C2 on C3 axial; N4 on C3 equatorial; C9 on C8 equatorial; Cl13 on C12 equatorial | 0.045
5: C2-C3-N4-N5 170°; C3-N4-N5-H17 87°; C7-C8-C9-O10 -143°; C8-C9-O11-H24 176° | 0.141